# Conformers of C=CCC(=N)[S@](C)=O, computed (gas phase, atoms numbered as in the SMILES, hydrogens last, machine-learned potential, ±0.004 eV)

| conformer | shape | ΔE (eV) |
| --- | --- | --- |
| 1 | C1-C2-C3-C4 -127°; C2-C3-C4-N5 -76°; C3-C4-S6-C7 -70°; hydrogen bond N5-H···O8 2.11 Å | 0.000 |
| 2 | C1-C2-C3-C4 118°; C2-C3-C4-N5 90°; C3-C4-S6-C7 -77°; hydrogen bond N5-H···O8 2.09 Å | 0.023 |
| 3 | C1-C2-C3-C4 -114°; C2-C3-C4-N5 111°; C3-C4-S6-C7 -74°; hydrogen bond N5-H···O8 2.08 Å | 0.052 |
| 4 | C1-C2-C3-C4 -106°; C2-C3-C4-N5 18°; C3-C4-S6-C7 127° | 0.128 |
| 5 | C1-C2-C3-C4 107°; C2-C3-C4-N5 -11°; C3-C4-S6-C7 128° | 0.135 |